Computed electron affinities of radicals (isolated molecules, 298.15 K, machine-learned potential, ±2 kJ/mol)

radical: anion | electron affinity (kJ/mol)
- CC(C)C[N]c1cccc(C2CC2)c1: CC(C)C[N-]c1cccc(C2CC2)c1 | 165.0